Distorted molecules, calculated positions (bohr) and forces (hartree/bohr, ±0.00018). Atoms in the order of the SMILES, hydrogens last

COC(=O)[C@H]1C[C@@H]1c1ccc(C)cc1:

Energy above the relaxed shape: 0.2236 hartree

Positions:
C1 -2.821 6.992 6.044
O2 -1.307 4.930 5.221
C3 -2.277 2.870 4.311
O4 -4.445 2.623 4.971
C5 -0.516 0.992 3.635
C6 -1.153 -1.637 3.998
C7 -1.870 -0.743 1.449
C8 -0.273 -1.449 -0.879
C9 0.637 -3.919 -0.933
C10 2.098 -4.260 -3.073
C11 2.579 -2.784 -5.284
C12 3.988 -3.410 -7.642
C13 1.368 -0.345 -4.913
C14 -0.010 0.275 -2.725
H15 -4.408 7.541 4.948
H16 -1.646 8.375 6.349
H17 -3.526 6.527 7.846
H18 1.350 1.593 3.047
H19 -2.736 -2.105 5.226
H20 0.505 -2.899 4.079
H21 -3.542 -0.446 1.202
H22 0.538 -4.934 0.314
H23 3.347 -6.569 -3.361
H24 4.858 -1.583 -8.815
H25 5.761 -4.631 -7.139
H26 2.890 -4.265 -8.836
H27 1.681 1.068 -6.386
H28 -0.710 2.098 -2.462

Forces:
C1 -0.0443 -0.0763 0.0015
O2 0.0701 0.0582 -0.0264
C3 -0.0420 0.0219 0.0867
O4 -0.0480 -0.0398 -0.0323
C5 0.0064 -0.0006 -0.0696
C6 0.0016 -0.0456 0.0053
C7 0.2208 -0.0314 0.0251
C8 -0.0463 -0.0156 0.0767
C9 0.0426 0.2305 -0.2714
C10 0.0721 -0.1191 -0.0527
C11 -0.0493 0.0564 0.0598
C12 0.1193 0.0648 0.0532
C13 0.0193 -0.0150 -0.0186
C14 0.0312 -0.0132 -0.0454
H15 -0.0080 -0.0033 -0.0207
H16 0.0668 0.0784 0.0059
H17 -0.0150 -0.0099 0.0233
H18 -0.0012 -0.0029 0.0078
H19 0.0077 0.0029 0.0015
H20 -0.0129 0.0062 0.0034
H21 -0.1911 0.0414 -0.0272
H22 -0.0214 -0.2014 0.2371
H23 -0.0410 0.0685 0.0147
H24 -0.0260 -0.0431 0.0385
H25 -0.0348 0.0189 -0.0123
H26 -0.0606 -0.0558 -0.0701
H27 -0.0046 -0.0014 0.0049
H28 -0.0116 0.0266 0.0009

Bond to hydrogen, length, relaxed length, force on H away from its neighbour:
C1–H15 2.005 2.055 0.0167
C1–H16 1.840 2.048 0.1026
C1–H17 1.990 2.053 0.0287
C5–H18 2.047 2.037 -0.0042
C6–H19 2.057 2.039 -0.0057
C6–H20 2.085 2.038 -0.0139
C7–H21 1.716 2.047 0.1973
C9–H22 1.611 2.045 0.3118
C10–H23 2.641 2.044 -0.0809
C12–H24 2.339 2.057 -0.0626
C12–H25 2.211 2.058 -0.0411
C12–H26 1.834 2.062 0.1080
C13–H27 2.065 2.046 -0.0052
C14–H28 1.970 2.045 0.0289

C=C/C=C(\CO)C(=O)OC(C)=O:

Energy above the relaxed shape: 0.3339 hartree

Positions:
C1 -6.761 2.386 0.404
C2 -4.946 0.563 -0.133
C3 -2.289 0.155 0.224
C4 -1.034 -1.225 -0.728
C5 -1.223 -3.845 -2.016
O6 -0.318 -4.688 -4.295
C7 1.723 -1.600 -0.370
O8 3.523 -3.061 -1.342
O9 2.606 1.465 0.653
C10 4.762 1.146 2.036
C11 5.936 3.592 2.078
O12 5.126 -0.592 3.282
H13 -5.550 3.949 1.727
H14 -8.872 2.002 0.373
H15 -5.951 -1.069 -1.353
H16 -1.208 2.004 0.719
H17 -3.363 -3.914 -1.856
H18 -1.351 -5.514 -1.023
H19 1.480 -4.405 -4.267
H20 6.855 3.679 -0.059
H21 4.552 5.218 2.362
H22 7.486 3.935 3.360

Forces:
C1 0.0848 0.0070 0.0588
C2 -0.1066 -0.0475 -0.0490
C3 -0.2595 0.3954 0.1862
C4 0.3575 -0.4107 -0.2105
C5 -0.1320 -0.0021 0.0008
O6 0.0099 0.0303 -0.0308
C7 0.1367 0.0348 -0.0488
O8 -0.1244 0.0949 0.0736
O9 0.0039 -0.0732 -0.0251
C10 -0.0656 0.0733 -0.0197
C11 0.0446 0.0621 -0.0588
O12 0.0320 -0.0885 0.0493
H13 -0.0554 -0.0291 -0.0349
H14 0.0359 0.0141 -0.0061
H15 0.0274 0.0293 0.0295
H16 -0.0193 -0.0329 0.0162
H17 0.0031 0.0018 -0.0402
H18 0.0328 -0.0269 0.0634
H19 -0.0007 -0.0048 -0.0004
H20 -0.0235 0.0099 0.0526
H21 0.0158 -0.0263 -0.0116
H22 0.0026 -0.0107 0.0054

Bond to hydrogen, length, relaxed length, force on H away from its neighbour:
C1–H13 2.379 2.044 -0.0667
C1–H14 2.146 2.040 -0.0378
C2–H15 2.272 2.041 -0.0490
C3–H16 2.198 2.047 -0.0335
C5–H17 2.147 2.051 -0.0061
C5–H18 1.946 2.067 0.0533
O6–H19 1.820 1.817 -0.0014
C11–H20 2.328 2.058 -0.0572
C11–H21 2.154 2.055 -0.0315
C11–H22 2.041 2.047 0.0036

C#CCCN(C)C(=O)Cc1ccc(C#N)cc1:

Energy above the relaxed shape: 0.0058 hartree

Positions:
C1 4.980 3.366 1.154
C2 3.046 4.548 0.913
C3 0.664 5.922 0.653
C4 -1.317 5.067 2.579
N5 -1.849 2.378 2.392
C6 -0.719 0.664 4.217
C7 -3.361 1.615 0.472
O8 -4.243 3.113 -1.058
C9 -3.846 -1.201 0.206
C10 -1.681 -2.498 -1.127
C11 -0.786 -4.828 -0.283
C12 1.199 -6.031 -1.504
C13 2.321 -4.889 -3.598
C14 4.384 -6.112 -4.861
N15 6.053 -7.100 -5.876
C16 1.439 -2.558 -4.463
C17 -0.549 -1.379 -3.232
H18 6.696 2.344 1.336
H19 1.001 7.944 0.885
H20 -0.101 5.634 -1.235
H21 -3.056 6.111 2.240
H22 -0.666 5.450 4.491
H23 -0.078 -1.061 3.305
H24 0.934 1.574 5.025
H25 -2.033 0.189 5.736
H26 -5.561 -1.365 -0.919
H27 -4.218 -2.185 2.211
H28 -1.651 -5.713 1.345
H29 1.887 -7.835 -0.844
H30 2.318 -1.684 -6.085
H31 -1.236 0.429 -3.897

Forces:
C1 -0.0006 0.0003 -0.0002
C2 0.0001 -0.0002 0.0001
C3 0.0004 0.0003 0.0003
C4 0.0003 0.0002 -0.0001
N5 -0.0002 0.0001 0.0001
C6 0.0006 0.0002 -0.0001
C7 0.0005 -0.0010 0.0021
O8 -0.0003 -0.0006 -0.0003
C9 -0.0079 -0.0190 0.0403
C10 -0.0001 -0.0015 0.0023
C11 0.0002 -0.0006 -0.0002
C12 -0.0001 0.0000 0.0001
C13 0.0001 0.0000 -0.0003
C14 0.0003 -0.0002 -0.0001
N15 -0.0004 0.0002 0.0002
C16 0.0000 0.0001 0.0000
C17 -0.0004 0.0008 -0.0002
H18 0.0002 -0.0001 0.0000
H19 -0.0001 -0.0003 -0.0001
H20 -0.0001 0.0000 -0.0003
H21 0.0001 -0.0001 0.0000
H22 -0.0002 0.0000 0.0000
H23 0.0000 0.0000 0.0001
H24 -0.0003 0.0000 -0.0002
H25 0.0000 0.0000 0.0001
H26 -0.0005 -0.0008 0.0015
H27 0.0079 0.0221 -0.0455
H28 0.0001 0.0004 -0.0002
H29 0.0000 0.0000 0.0001
H30 -0.0001 -0.0001 0.0001
H31 0.0002 -0.0002 0.0000

Bond to hydrogen, length, relaxed length, force on H away from its neighbour:
C1–H18 2.006 2.006 0.0002
C3–H19 2.063 2.063 -0.0003
C3–H20 2.057 2.057 0.0003
C4–H21 2.056 2.056 -0.0001
C4–H22 2.056 2.056 -0.0001
C6–H23 2.054 2.054 0.0000
C6–H24 2.053 2.053 -0.0003
C6–H25 2.064 2.064 0.0001
C9–H26 2.058 2.058 -0.0003
C9–H27 2.264 2.058 -0.0512
C11–H28 2.045 2.045 -0.0004
C12–H29 2.040 2.040 0.0000
C16–H30 2.041 2.041 -0.0002
C17–H31 2.045 2.045 -0.0002

C#CCc1cc(-c2ccc(C#N)cc2)no1:

Energy above the relaxed shape: 0.0396 hartree

Positions:
C1 -4.492 -7.059 5.075
C2 -2.290 -5.943 5.555
C3 0.123 -4.701 6.055
C4 0.722 -2.749 4.114
C5 -0.478 -1.909 2.020
C6 1.178 -0.014 1.059
C7 0.871 1.562 -1.204
C8 2.680 3.388 -1.816
C9 2.393 4.864 -3.956
C10 0.285 4.529 -5.513
C11 -0.015 6.054 -7.734
N12 -0.261 7.281 -9.529
C13 -1.528 2.715 -4.913
C14 -1.228 1.243 -2.766
N15 3.194 0.232 2.484
O16 2.913 -1.503 4.433
H17 -6.035 -7.853 4.751
H18 1.638 -6.098 6.096
H19 0.082 -3.813 7.916
H20 -2.262 -2.553 1.300
H21 4.301 3.632 -0.601
H22 3.786 6.276 -4.436
H23 -3.151 2.464 -6.124
H24 -2.637 -0.164 -2.312

Forces:
C1 0.2828 0.1447 0.0602
C2 -0.1537 -0.0785 -0.0330
C3 -0.0005 0.0001 0.0004
C4 0.0000 0.0013 -0.0016
C5 0.0002 -0.0002 0.0005
C6 -0.0001 0.0001 -0.0002
C7 -0.0001 -0.0003 0.0001
C8 -0.0002 0.0002 -0.0005
C9 0.0001 -0.0001 0.0003
C10 0.0003 0.0003 -0.0001
C11 0.0000 -0.0005 0.0007
N12 -0.0001 0.0004 -0.0005
C13 -0.0003 -0.0004 0.0002
C14 0.0000 0.0000 0.0000
N15 -0.0001 0.0000 0.0002
O16 -0.0001 -0.0004 0.0003
H17 -0.1284 -0.0662 -0.0267
H18 0.0001 -0.0006 0.0000
H19 -0.0003 -0.0001 0.0002
H20 -0.0001 -0.0001 0.0000
H21 0.0001 0.0000 0.0000
H22 0.0000 0.0000 0.0000
H23 0.0000 0.0001 0.0000
H24 0.0001 0.0002 -0.0001

Bond to hydrogen, length, relaxed length, force on H away from its neighbour:
C1–H17 1.765 2.005 0.1469
C3–H18 2.061 2.061 0.0005
C3–H19 2.062 2.062 0.0001
C5–H20 2.029 2.029 0.0001
C8–H21 2.040 2.040 0.0001
C9–H22 2.041 2.041 0.0000
C13–H23 2.041 2.041 0.0000
C14–H24 2.042 2.042 -0.0002